## Calculated bond strengths of O=C1CC([N+](=O)[O-])CCN1Cc1ccccc1 (isolated molecules, 298.15 K, from a machine-learned potential, ±0.6 kcal/mol)

bond	radicals formed	bond dissociation enthalpy (kcal/mol)
C-N	O=C1CC([N+](=O)[O-])CC[N]1 + [CH2]c1ccccc1	83.8
C-C	[CH2]N1CCC([N+](=O)[O-])CC1=O + [c]1ccccc1	97.7
C-H	O=C1[CH]C([N+](=O)[O-])CCN1Cc1ccccc1 + [H]	96.3
C-H	O=C1C[C]([N+](=O)[O-])CCN1Cc1ccccc1 + [H]	94.0
C-H	O=C1CC([N+](=O)[O-])[CH]CN1Cc1ccccc1 + [H]	100.3
C-H	O=C1CC([N+](=O)[O-])C[CH]N1Cc1ccccc1 + [H]	92.2
C-H	O=C1CC([N+](=O)[O-])CCN1[CH]c1ccccc1 + [H]	88.6
C-H	O=C1CC([N+](=O)[O-])CCN1Cc1[c]cccc1 + [H]	112.5
C-H	O=C1CC([N+](=O)[O-])CCN1Cc1c[c]ccc1 + [H]	112.8
C-H	O=C1CC([N+](=O)[O-])CCN1Cc1cc[c]cc1 + [H]	112.8
C-N	O=C1C[CH]CCN1Cc1ccccc1 + O=[N+][O-]	61.5